Isomers, calculated (isolated molecules, 298.15 K, ±1 kJ/mol):

**C8H14N2O3**

| isomer | relative enthalpy (kJ/mol) |
| --- | --- |
| NC[C@]12OC[C@H]1CCC[C@@H]2[N+](=O)[O-] | 0.0 |
| NC[C@]12OC[C@@H]1CCC[C@@H]2[N+](=O)[O-] | 55.7 |
| NC[C@]12OC[C@H]1CCC[C@H]2[N+](=O)[O-] | 1.3 |
| NC[C@]12OC[C@@H]1CCC[C@H]2[N+](=O)[O-] | 56.4 |

**C13H21N3S**

| isomer | relative enthalpy (kJ/mol) |
| --- | --- |
| CC[C@H]1CCN([C@H](N)Nc2ccccc2)CS1 | 7.8 |
| CC[C@H]1CCN([C@@H](N)Nc2ccccc2)CS1 | 0.0 |

**C6H13N**

| isomer | relative enthalpy (kJ/mol) |
| --- | --- |
| CC[C@H]1CC[C@H]1N | 5.5 |
| CC[C@H]1CC[C@@H]1N | 0.0 |